## Enthalpies of isomers (calculated, isolated molecules, 298.15 K)

### C11H20O4S3 (±0.012 eV)

isomer                                       ΔH relative to the lowest isomer listed (eV)
CS(=O)(=O)[C@@H]1SCO[C@H]1CCC[C@H]1OCCCS1    0.000
CS(=O)(=O)[C@@H]1SCO[C@@H]1CCC[C@@H]1OCCCS1  0.042
CS(=O)(=O)[C@@H]1SCO[C@H]1CCC[C@@H]1OCCCS1   0.086
CS(=O)(=O)[C@@H]1SCO[C@@H]1CCC[C@H]1OCCCS1   0.212

### C8H13NO (±0.009 eV)

isomer             ΔH relative to the lowest isomer listed (eV)
CO/C=C/C=N/C1CCC1  0.000
CO/C=C\C=N\C1CCC1  0.109
CO/C=C/C=N\C1CCC1  0.129
CO/C=C\C=N/C1CCC1  0.249

### C8H6Cl2O (±0.02 eV)

isomer                ΔH relative to the lowest isomer listed (eV)
O=C(Cl)Cc1ccc(Cl)cc1  0.000
O=C(CCl)c1cccc(Cl)c1  0.333

### C15H25N7OS (±0.015 eV)

isomer                                                                  ΔH relative to the lowest isomer listed (eV)
CC(=O)[C@@H]1NC[C@@H]2[C@@H]([C@H](C)c3nnn[nH]3)CNC[C@@H]3CCS[C@]32N1   0.000
CC(=O)[C@@H]1NC[C@@H]2[C@@H]([C@H](C)c3nnn[nH]3)CNC[C@H]3CCS[C@]32N1    0.094
CC(=O)[C@@H]1NC[C@@H]2[C@@H]([C@H](C)c3nnn[nH]3)CNC[C@@H]3CCS[C@@]32N1  0.271
CC(=O)[C@@H]1NC[C@@H]2[C@H]([C@@H](C)c3nnn[nH]3)CNC[C@H]3CCS[C@@]32N1   0.401

### C6H7ClN2 (±0.018 eV)

isomer               ΔH relative to the lowest isomer listed (eV)
N#CCC[C@@H](Cl)CC#N  0.000
N#CCC[C@@H](C#N)CCl  0.105

### C13H13N7 (±0.013 eV)

isomer                                   ΔH relative to the lowest isomer listed (eV)
C(=N/c1cccnc1)/c1ncncc1/N=N/[C@@H]1CCN1  0.000
C(=N\c1cccnc1)/c1ncncc1/N=N/[C@@H]1CCN1  0.001